Conformers (computed, gas phase, atoms numbered as in the SMILES, hydrogens last, machine-learned potential, ±0.1 kcal/mol)

Nc1cnn(/C=N\[C@]2(Oc3nnn(/C=N/O)n3)CCNC2)n1

| conformer | shape | relative energy (kcal/mol) |
| --- | --- | --- |
| 1 | H23-N1-C2-C3 36°; N4-N5-C6-N7 170°; C6-N7-C8-O9 -50°; N7-C8-O9-C10 169°; C8-O9-C10-N11 -176° | 0.00 |
| 2 | H23-N1-C2-C3 -165°; N4-N5-C6-N7 -17°; C6-N7-C8-O9 -49°; N7-C8-O9-C10 168°; C8-O9-C10-N11 -174° | 0.14 |
| 3 | H23-N1-C2-C3 -166°; N4-N5-C6-N7 10°; C6-N7-C8-O9 -179°; N7-C8-O9-C10 -50°; C8-O9-C10-N11 -24° | 0.45 |
| 4 | H23-N1-C2-C3 165°; N4-N5-C6-N7 -3°; C6-N7-C8-O9 -177°; N7-C8-O9-C10 56°; C8-O9-C10-N11 16° | 0.79 |
| 5 | H23-N1-C2-C3 -39°; N4-N5-C6-N7 145°; C6-N7-C8-O9 -23°; N7-C8-O9-C10 -50°; C8-O9-C10-N11 -21° | 1.62 |

Nc1cnn(/C=N\[C@]2(Oc3nnn(/C=N\O)n3)CCNC2)n1

| conformer | shape | relative energy (kcal/mol) |
| --- | --- | --- |
| 1 | H23-N1-C2-C3 -162°; N4-N5-C6-N7 -175°; C6-N7-C8-O9 -177°; N7-C8-O9-C10 -50°; C8-O9-C10-N11 -24°; hydrogen bond O16-H···N17 1.83 Å | 0.00 |
| 2 | H23-N1-C2-C3 167°; N4-N5-C6-N7 -166°; C6-N7-C8-O9 47°; N7-C8-O9-C10 -158°; C8-O9-C10-N11 -34°; hydrogen bond O16-H···N17 1.80 Å | 0.26 |
| 3 | H23-N1-C2-C3 39°; N4-N5-C6-N7 -21°; C6-N7-C8-O9 -46°; N7-C8-O9-C10 166°; C8-O9-C10-N11 -171° | 1.19 |
| 4 | H23-N1-C2-C3 35°; N4-N5-C6-N7 167°; C6-N7-C8-O9 -48°; N7-C8-O9-C10 161°; C8-O9-C10-N11 16°; hydrogen bond O16-H···N12 1.82 Å | 1.38 |
| 5 | H23-N1-C2-C3 167°; N4-N5-C6-N7 -19°; C6-N7-C8-O9 -47°; N7-C8-O9-C10 168°; C8-O9-C10-N11 -170°; hydrogen bond O16-H···N17 1.85 Å | 1.45 |

C[S@](=O)COCOCB(O)O

| conformer | shape | relative energy (kcal/mol) |
| --- | --- | --- |
| 1 | C1-S2-C4-O5 -59°; S2-C4-O5-C6 -78°; C4-O5-C6-O7 76°; O5-C6-O7-C8 77°; C6-O7-C8-B9 -161°; hydrogen bond O10-H···O7 2.24 Å | 0.00 |
| 2 | C1-S2-C4-O5 -62°; S2-C4-O5-C6 -156°; C4-O5-C6-O7 66°; O5-C6-O7-C8 67°; C6-O7-C8-B9 175°; hydrogen bond O10-H···O7 2.18 Å | 1.27 |
| 3 | C1-S2-C4-O5 -178°; S2-C4-O5-C6 -86°; C4-O5-C6-O7 -70°; O5-C6-O7-C8 168°; C6-O7-C8-B9 179°; hydrogen bond O10-H···O7 2.15 Å | 4.95 |